Computed enthalpies of isomers (isolated molecules, 298.15 K)

C14H22FNO (±0.3 kcal/mol):

| isomer | enthalpy above the lowest of these (kcal/mol) |
| --- | --- |
| CC(C)(C)[C@@H](CO)[C@@]1(F)CCCc2c[nH]cc21 | 0.0 |
| CC(C)(C)[C@@H](CO)[C@]1(F)CCCc2c[nH]cc21 | 1.9 |

C3H7FN2O2 (±0.4 kcal/mol):

| isomer | enthalpy above the lowest of these (kcal/mol) |
| --- | --- |
| CONC(=O)NCF | 0.0 |
| C[C@@H](CF)N[N+](=O)[O-] | 43.6 |

C4H9FN2 (±0.17 kcal/mol):

| isomer | enthalpy above the lowest of these (kcal/mol) |
| --- | --- |
| CN(C)C/N=C\F | 0.0 |
| CN(C)C/N=C/F | 0.9 |

C8H12FNO2 (±0.2 kcal/mol):

| isomer | enthalpy above the lowest of these (kcal/mol) |
| --- | --- |
| CC(=O)N[C@@H]1CC[C@@H](CF)C1=O | 0.0 |
| CC(=O)N[C@@H]1CC[C@H](CF)C1=O | 0.2 |